**Geometry (calculated, gas phase, Å, at the energy minimum)**

35
C13H22
C 2.3106 0.2542 0.3692
H -4.3847 1.7031 0.7348
H -2.4618 -1.6349 -1.6234
C -2.8454 2.1922 2.3376
H -2.4991 0.1545 -1.9743
H -0.6179 2.0398 1.8955
H 1.4750 0.4264 -2.2854
C 2.4268 -0.0748 -2.1196
H 4.0228 -2.1616 -1.3899
H 2.3808 -0.2345 1.3413
C 2.4773 -0.7719 -0.7567
C 3.8514 -1.4258 -0.6030
C 1.4235 -1.8597 -0.6593
C -3.5820 1.2782 1.3338
H 2.5669 -0.7975 -2.9236
H 3.9321 -1.9320 0.3597
H -3.9410 0.3712 1.8218
C -2.1320 -0.6442 -1.3457
H 3.0973 1.0086 0.3082
H 4.6410 -0.6757 -0.6603
C -0.7246 -0.5184 -0.8068
H -2.8321 3.2249 1.9916
H -2.0942 -1.1636 0.7947
C 0.0902 -1.7387 -0.6777
H -2.0484 1.7657 -0.1266
H 3.2199 0.6722 -2.1885
C -2.2193 1.0142 0.6496
H -0.4886 -2.6522 -0.5723
C -1.5373 1.4616 1.9639
H -0.2129 0.3983 -1.0574
H -1.3695 0.6012 2.6128
H -3.1633 2.1699 3.3770
H 1.8093 -2.8680 -0.5491
H 1.3489 0.7618 0.3221
C -1.9198 -0.3445 0.1059

Structure: CC(C)(C)/C=C\[C@H]1C[C@@H]1C1CCC1

51
C16H29N3O2S
H -1.9374 -0.5772 -2.0703
H 0.3675 -1.7860 5.0694
H 1.8301 0.9708 -3.3694
H -2.3270 1.0132 2.4196
H 2.8146 -1.5029 1.4499
C 1.1161 -0.4390 1.2331
H -1.2186 2.3344 -1.5921
H 1.7918 0.1151 -1.1278
C 1.0822 -2.2551 4.3896
C -1.9094 1.4911 -1.5434
H 0.0102 0.8664 3.3757
H 2.0095 1.2077 -5.8115
H -0.1078 -1.9349 2.2033
H 1.1178 -2.2896 -0.8020
H -1.7758 0.4877 -3.4389
N -2.1278 1.1685 -0.1385
H 2.6972 -2.9464 -0.4349
H 0.3716 1.9300 -3.5620
C 1.8035 -2.5140 0.0140
C 0.5420 0.2892 -4.9288
H -0.5185 0.1898 -5.1535
C 0.0811 -0.0512 0.1609
C -0.9947 0.9179 0.7357
C -0.5363 -0.0251 3.0631
H -2.1207 -0.5859 1.7355
H 1.9742 -2.5201 4.9499
H 1.6296 0.4705 1.5568
C 0.7662 0.4834 -1.1049
C -1.5006 3.4250 1.8683
H -1.0262 -0.4461 3.9416
H -1.2342 4.4781 1.8262
C 0.0923 0.1131 -2.4277
N 2.1784 -1.2924 0.6919
N 0.7270 -4.4091 1.5017
H 0.2778 -0.9518 -2.6159
H -2.7819 0.3989 -0.0621
H 0.8421 1.5709 -1.0390
C -1.5820 0.3268 2.0194
C -1.4296 0.3275 -2.4156
H -0.4857 -0.9572 -0.0961
O 1.4889 -1.3689 3.3649
H -2.4175 3.2569 1.3077
S -0.1577 2.5258 1.0775
O 1.0727 1.0861 -5.9761
H -1.6284 3.1311 2.9079
C 0.4434 -1.0248 2.4742
H -2.8651 1.8504 -1.9270
H 0.6393 -3.1601 3.9662
C 1.1866 -3.5774 0.8417
H 0.9757 -0.7165 -4.9501
C 0.7535 0.9053 -3.5581

Structure: CO[C@H]1CC[C@]2(SC)NCC[C@@H](CCO)C[C@H]2[C@@H]1NCC#N

51
C16H29N3O2S
H 1.3243 1.0761 -2.9162
H -0.0451 -1.0159 1.5355
C -2.5281 -0.7122 -0.3042
H -0.8157 2.3405 -3.6203
H 1.4409 0.1239 2.5741
C -0.0503 1.0474 -1.2660
H 3.1664 1.7980 0.8949
C -1.1239 0.7773 3.2244
H 0.4742 1.5541 4.2992
H 4.7319 0.2240 1.2806
N -1.0076 0.3326 -2.0863
C 2.4477 1.5118 -1.1201
H 0.8160 -1.3059 0.0548
H -2.6933 -0.0987 0.5821
N 1.2083 1.0936 2.4132
H 3.4129 1.2676 -1.5658
C 1.0872 1.3748 0.9889
C 4.2259 -0.4030 0.5409
C 1.3335 0.7934 -1.8634
H -2.9278 -0.2954 -2.3884
H 1.5158 -0.2852 -1.8262
H -1.0701 -2.0983 -1.0155
C -1.6563 -2.7551 0.9186
C -0.3616 3.1663 -3.0768
O -2.8310 -4.8668 1.2750
C -2.6010 -3.8040 0.3612
C 2.4583 1.1553 0.3598
S -0.4928 2.8393 -1.3130
H -3.4317 -1.3114 -0.4234
H -2.7807 1.1491 -1.4109
C -0.0907 -0.8552 0.4564
H -2.2082 -4.1907 -0.5864
C -2.3615 0.1564 -1.5737
H 4.6419 -0.1874 -0.4463
O 2.8303 -0.2015 0.5821
H -0.9169 4.0806 -3.2708
H 2.3154 2.5918 -1.2097
H 0.9001 2.4489 0.9073
C 0.1377 1.5550 3.2627
H -1.9790 -5.2294 1.5247
H -0.6117 -0.5538 -2.3678
H -0.7196 -3.2556 1.1916
C -0.0689 0.6629 0.2354
C -1.3305 -1.6259 -0.0607
H -0.9961 1.0681 0.6506
H 4.4047 -1.4490 0.7748
H 0.6724 3.3050 -3.3859
H -0.1005 2.5865 3.0020
H -2.0728 -2.3356 1.8373
H -3.5839 -3.3827 0.1615
N -2.0885 0.1387 3.2081

Structure: CO[C@H]1CC[C@@]2(SC)NCC[C@H](CCO)C[C@H]2[C@H]1NCC#N